Conformers (calculated, gas phase, atoms numbered as in the SMILES, hydrogens last, machine-learned potential, ±0.4 kJ/mol)

C#C[C@@](C)(/C=C/O[C@@H]1C[C@@H]([Si](C)(C)C)[C@H](/C=N/O)[C@@H]1C)CF

conformer: shape | relative energy (kJ/mol)
- 1: C2-C3-C5-C6 -5°; C5-C6-O7-C8 -2°; C6-O7-C8-C9 -166°; C9-C10-Si11-C12 -62°; C10-C15-C16-N17 125° | 0.0
- 2: C2-C3-C5-C6 -6°; C5-C6-O7-C8 -162°; C6-O7-C8-C9 -172°; C9-C10-Si11-C12 175°; C10-C15-C16-N17 124° | 4.3
- 3: C2-C3-C5-C6 120°; C5-C6-O7-C8 154°; C6-O7-C8-C9 -68°; C9-C10-Si11-C12 -57°; C10-C15-C16-N17 120° | 6.6
- 4: C2-C3-C5-C6 124°; C5-C6-O7-C8 -1°; C6-O7-C8-C9 -165°; C9-C10-Si11-C12 -63°; C10-C15-C16-N17 123° | 7.4

C#C[C@@](C)(/C=C/O[C@H]1C[C@@H]([Si](C)(C)C)[C@H](/C=N\O)[C@H]1C)CF

- 1: C2-C3-C5-C6 -6°; C5-C6-O7-C8 -1°; C6-O7-C8-C9 77°; C9-C10-Si11-C12 175°; C10-C15-C16-N17 128° | 0.0
- 2: C2-C3-C5-C6 2°; C5-C6-O7-C8 0°; C6-O7-C8-C9 76°; C9-C10-Si11-C12 176°; C10-C15-C16-N17 128° | 6.3
- 3: C2-C3-C5-C6 2°; C5-C6-O7-C8 3°; C6-O7-C8-C9 163°; C9-C10-Si11-C12 -172°; C10-C15-C16-N17 113° | 13.5
- 4: C2-C3-C5-C6 124°; C5-C6-O7-C8 7°; C6-O7-C8-C9 160°; C9-C10-Si11-C12 67°; C10-C15-C16-N17 113° | 15.7
- 5: C2-C3-C5-C6 -2°; C5-C6-O7-C8 166°; C6-O7-C8-C9 160°; C9-C10-Si11-C12 -54°; C10-C15-C16-N17 114° | 16.0

C#C[C@@](C)(CC(=O)OC)Oc1nncs1

- 1: C2-C3-C5-C6 173°; C3-C5-C6-O7 84°; C5-C6-O8-C9 178°; C2-C3-O10-C11 -59°; C3-O10-C11-N12 0° | 0.0
- 2: C2-C3-C5-C6 177°; C3-C5-C6-O7 -71°; C5-C6-O8-C9 180°; C2-C3-O10-C11 -63°; C3-O10-C11-N12 3° | 2.7
- 3: C2-C3-C5-C6 61°; C3-C5-C6-O7 67°; C5-C6-O8-C9 179°; C2-C3-O10-C11 -172°; C3-O10-C11-N12 -11° | 4.1
- 4: C2-C3-C5-C6 57°; C3-C5-C6-O7 -103°; C5-C6-O8-C9 -178°; C2-C3-O10-C11 -175°; C3-O10-C11-N12 -10° | 4.9

C#C[C@@](C)(CC(C)(C)C)c1cccc(C)c1

- 1: C2-C3-C5-C6 71°; C3-C5-C6-C7 -51°; C2-C3-C10-C11 172° | 0.0
- 2: C2-C3-C5-C6 70°; C3-C5-C6-C7 72°; C2-C3-C10-C11 -8° | 0.0
- 3: C2-C3-C5-C6 57°; C3-C5-C6-C7 48°; C2-C3-C10-C11 -179° | 2.4
- 4: C2-C3-C5-C6 170°; C3-C5-C6-C7 170°; C2-C3-C10-C11 135° | 8.4
- 5: C2-C3-C5-C6 -70°; C3-C5-C6-C7 49°; C2-C3-C10-C11 -21° | 9.5

C#C[C@@](C)(N)Oc1c(C=O)c(F)cc(Br)c1CNCO

- 1: C2-C3-N5-H25 55°; C2-C3-O6-C7 105°; C3-O6-C7-C8 -88°; C7-C8-C9-O10 158°; C14-C16-C17-N18 75°; hydrogen bond N5-H···O20 2.17 Å | 0.0
- 2: C2-C3-N5-H25 53°; C2-C3-O6-C7 106°; C3-O6-C7-C8 88°; C7-C8-C9-O10 -20°; C14-C16-C17-N18 -76°; hydrogen bond N5-H···O10 2.08 Å | 0.2
- 3: C2-C3-N5-H25 53°; C2-C3-O6-C7 -91°; C3-O6-C7-C8 -87°; C7-C8-C9-O10 28°; C14-C16-C17-N18 72°; hydrogen bond N5-H···O10 2.07 Å | 0.7
- 4: C2-C3-N5-H25 49°; C2-C3-O6-C7 -38°; C3-O6-C7-C8 -81°; C7-C8-C9-O10 154°; C14-C16-C17-N18 70° | 4.4
- 5: C2-C3-N5-H25 175°; C2-C3-O6-C7 121°; C3-O6-C7-C8 -82°; C7-C8-C9-O10 157°; C14-C16-C17-N18 103°; hydrogen bond N5-H···N18 2.17 Å | 9.3

C#C[C@@](C)(O)C[C@@]1([C@](C)(OCO)c2cnccn2)CCCN1

- 1: C2-C3-O5-H27 32°; C2-C3-C6-C7 -179°; C3-C6-C7-C8 158°; C6-C7-C8-C9 -68°; C7-C8-O10-C11 104°; hydrogen bond O12-H···N22 1.83 Å; hydrogen bond N22-H···O5 2.03 Å | 0.0
- 2: C2-C3-O5-H27 126°; C2-C3-C6-C7 -166°; C3-C6-C7-C8 177°; C6-C7-C8-C9 -55°; C7-C8-O10-C11 179°; hydrogen bond O5-H···N22 1.81 Å | 8.2
- 3: C2-C3-O5-H27 156°; C2-C3-C6-C7 -175°; C3-C6-C7-C8 164°; C6-C7-C8-C9 179°; C7-C8-O10-C11 79°; hydrogen bond O5-H···N22 1.84 Å; hydrogen bond N22-H···N18 2.02 Å | 9.9
- 4: C2-C3-O5-H27 63°; C2-C3-C6-C7 -43°; C3-C6-C7-C8 -68°; C6-C7-C8-C9 175°; C7-C8-O10-C11 171°; hydrogen bond O5-H···O10 1.87 Å; hydrogen bond N22-H···N18 2.20 Å | 10.2
- 5: C2-C3-O5-H27 120°; C2-C3-C6-C7 -100°; C3-C6-C7-C8 79°; C6-C7-C8-C9 -61°; C7-C8-O10-C11 175°; hydrogen bond O5-H···N22 1.76 Å; hydrogen bond N22-H···O10 2.16 Å | 10.8